## Calculated reaction enthalpies from bond strengths (isolated molecules, 298.15 K, bond dissociation enthalpies in kJ/mol, ±1.9 kJ/mol)

CSc1cncs1 + methane, C -> Cc1cncs1 + methanethiol, CS; broken C-S in CSc1cncs1 382.6, C-H in methane, C 438.0; formed C-C in Cc1cncs1 458.1, S-H in methanethiol, CS 360.3; ΔH 820.6 - 818.4 = 2.2 kJ/mol